# Calculated conformers of O=CC[C@@H](Br)CC1CCC1 (isolated molecules, atoms numbered as in the SMILES, hydrogens last, ±0.4 kJ/mol)

conformer  shape                                                                      ΔE (kJ/mol)
1          O1-C2-C3-C4 -7°; C2-C3-C4-Br5 165°; C3-C4-C6-C7 173°; C4-C6-C7-C8 -63°     0.00
2          O1-C2-C3-C4 -149°; C2-C3-C4-Br5 59°; C3-C4-C6-C7 174°; C4-C6-C7-C8 -168°   4.37
3          O1-C2-C3-C4 -125°; C2-C3-C4-Br5 -69°; C3-C4-C6-C7 171°; C4-C6-C7-C8 -168°  5.90
4          O1-C2-C3-C4 16°; C2-C3-C4-Br5 74°; C3-C4-C6-C7 -55°; C4-C6-C7-C8 -177°     6.97
5          O1-C2-C3-C4 -8°; C2-C3-C4-Br5 172°; C3-C4-C6-C7 -47°; C4-C6-C7-C8 -178°    7.37